Calculated bond dissociation enthalpies (isolated molecules, 298.15 K, ±0.6 kcal/mol):

C=Cc1cc(C(=O)OC)c(C(N)=O)o1:

bond: radicals formed; bond dissociation enthalpy (kcal/mol)
- C-C: [CH]=C + COC(=O)c1c[c]oc1C(N)=O; 127.3
- C-C: C=Cc1c[c]c(C(N)=O)o1 + CO[C]=O; 115.4
- C-O: C=Cc1cc([C]=O)c(C(N)=O)o1 + C[O]; 102.7
- C-O: C=Cc1cc(C([O])=O)c(C(N)=O)o1 + [CH3]; 90.8
- C-C: C=Cc1cc(C(=O)OC)[c]o1 + N[C]=O; 110.0
- C-N: C=Cc1cc(C(=O)OC)c([C]=O)o1 + [NH2]; 102.9
- C-H: [CH]=Cc1cc(C(=O)OC)c(C(N)=O)o1 + [H]; 113.0
- C-H: C=[C]c1cc(C(=O)OC)c(C(N)=O)o1 + [H]; 105.8
- C-H: C=Cc1[c]c(C(=O)OC)c(C(N)=O)o1 + [H]; 120.9
- C-H: [CH2]OC(=O)c1cc(C=C)oc1C(N)=O + [H]; 99.6
- N-H: C=Cc1cc(C(=O)OC)c(C([NH])=O)o1 + [H]; 115.6

NS(=O)(=O)C1CCOC1:

- N-S: [NH2] + O=[S](=O)C1CCOC1; 77.9
- C-S: N[S](=O)=O + [CH]1CCOC1; 73.5
- N-H: [NH]S(=O)(=O)C1CCOC1 + [H]; 106.3
- C-H: NS(=O)(=O)[C]1CCOC1 + [H]; 98.5
- C-H: NS(=O)(=O)C1[CH]COC1 + [H]; 97.9
- C-H: NS(=O)(=O)C1C[CH]OC1 + [H]; 95.1
- C-H: NS(=O)(=O)C1[CH]OCC1 + [H]; 92.1

Nc1nc(Br)c[nH]1:

- C-N: [NH2] + Brc1c[nH][c]n1; 111.0
- C-Br: Nc1n[c]c[nH]1 + [Br]; 85.5
- N-H: [NH]c1nc(Br)c[nH]1 + [H]; 83.6
- C-H: Nc1nc(Br)[c][nH]1 + [H]; 118.7
- N-H: NC1=NC(Br)=C[N]1 + [H]; 78.1

CN(C)c1nc(S)co1:

- C-N: [CH3] + C[N]c1nc(S)co1; 69.3
- C-N: C[N]C + Sc1co[c]n1; 108.5
- C-S: CN(C)c1n[c]co1 + [SH]; 93.4
- C-H: [CH2]N(C)c1nc(S)co1 + [H]; 92.5
- S-H: CN(C)c1nc([S])co1 + [H]; 76.5
- C-H: CN(C)c1nc(S)[c]o1 + [H]; 115.1

COC(=O)CC(C)CNC(C)=O:

- C-O: [CH3] + CC(=O)NCC(C)CC([O])=O; 87.8
- C-O: C[O] + CC(=O)NCC(C)C[C]=O; 101.1
- C-C: CO[C]=O + [CH2]C(C)CNC(C)=O; 95.6
- C-C: [CH2]C(=O)OC + C[CH]CNC(C)=O; 87.0
- C-C: COC(=O)C[CH]CNC(C)=O + [CH3]; 90.0
- C-C: C[CH]CC(=O)OC + [CH2]NC(C)=O; 84.2
- C-N: [CH2]C(C)CC(=O)OC + CC([NH])=O; 97.8
- C-N: COC(=O)CC(C)C[NH] + C[C]=O; 97.8
- C-C: COC(=O)CC(C)CN[C]=O + [CH3]; 88.4
- C-H: [CH2]OC(=O)CC(C)CNC(C)=O + [H]; 99.5
- C-H: COC(=O)[CH]C(C)CNC(C)=O + [H]; 95.6
- C-H: COC(=O)C[C](C)CNC(C)=O + [H]; 97.7
- C-H: [CH2]C(CNC(C)=O)CC(=O)OC + [H]; 101.9
- C-H: COC(=O)CC(C)[CH]NC(C)=O + [H]; 92.2
- N-H: COC(=O)CC(C)C[N]C(C)=O + [H]; 107.7
- C-H: [CH2]C(=O)NCC(C)CC(=O)OC + [H]; 98.4

c1ncnc(COC23CCCNCCC2NCC3)n1:

- C-C: [c]1ncncn1 + [CH2]OC12CCCNCCC1NCC2; 96.4
- C-O: [CH2]c1ncncn1 + [O]C12CCCNCCC1NCC2; 69.6
- C-O: [O]Cc1ncncn1 + C1CNCCC2NCC[C]2C1; 84.5
- C-H: [c]1ncnc(COC23CCCNCCC2NCC3)n1 + [H]; 107.9
- C-H: [CH](OC12CCCNCCC1NCC2)c1ncncn1 + [H]; 81.1
- C-H: [CH]1CCNCCC2NCCC12OCc1ncncn1 + [H]; 96.3
- C-H: [CH]1CNCCC2NCCC2(OCc2ncncn2)C1 + [H]; 93.9
- C-H: [CH]1CCC2(OCc3ncncn3)CCNC2CCN1 + [H]; 88.4
- N-H: c1ncnc(COC23CCC[N]CCC2NCC3)n1 + [H]; 93.7
- C-H: [CH]1CC2NCCC2(OCc2ncncn2)CCCN1 + [H]; 91.6
- C-H: [CH]1CNCCCC2(OCc3ncncn3)CCNC12 + [H]; 96.0
- C-H: c1ncnc(COC23CCCNCC[C]2NCC3)n1 + [H]; 84.1
- N-H: c1ncnc(COC23CCCNCCC2[N]CC3)n1 + [H]; 91.2
- C-H: [CH]1CC2(OCc3ncncn3)CCCNCCC2N1 + [H]; 91.7
- C-H: [CH]1CNC2CCNCCCC12OCc1ncncn1 + [H]; 98.2

C=Cc1cc(NC(C)=O)nc(OC(C)=O)n1:

- C-C: [CH]=C + CC(=O)Nc1c[c]nc(OC(C)=O)n1; 114.7
- C-N: C=Cc1c[c]nc(OC(C)=O)n1 + CC([NH])=O; 113.2
- C-N: C=Cc1cc([NH])nc(OC(C)=O)n1 + C[C]=O; 91.6
- C-C: C=Cc1cc(N[C]=O)nc(OC(C)=O)n1 + [CH3]; 89.5
- C-O: C=Cc1cc(NC(C)=O)n[c]n1 + CC([O])=O; 100.9
- C-O: C=Cc1cc(NC(C)=O)nc([O])n1 + C[C]=O; 86.5
- C-C: C=Cc1cc(NC(C)=O)nc(O[C]=O)n1 + [CH3]; 92.5
- C-H: [CH]=Cc1cc(NC(C)=O)nc(OC(C)=O)n1 + [H]; 112.2
- C-H: C=[C]c1cc(NC(C)=O)nc(OC(C)=O)n1 + [H]; 111.6
- C-H: C=Cc1[c]c(NC(C)=O)nc(OC(C)=O)n1 + [H]; 115.6
- N-H: C=Cc1cc([N]C(C)=O)nc(OC(C)=O)n1 + [H]; 109.2
- C-H: [CH2]C(=O)Nc1cc(C=C)nc(OC(C)=O)n1 + [H]; 98.8
- C-H: [CH2]C(=O)Oc1nc(C=C)cc(NC(C)=O)n1 + [H]; 98.8

O=C(Nc1cnccn1)c1ncn[nH]1:

- C-N: O=[C]c1ncn[nH]1 + [NH]c1cnccn1; 94.3
- C-N: [NH]C(=O)c1ncn[nH]1 + [c]1cnccn1; 114.8
- C-C: O=[C]Nc1cnccn1 + [c]1ncn[nH]1; 111.4
- N-H: O=C([N]c1cnccn1)c1ncn[nH]1 + [H]; 105.2
- C-H: O=C(Nc1[c]nccn1)c1ncn[nH]1 + [H]; 108.7
- C-H: O=C(Nc1cn[c]cn1)c1ncn[nH]1 + [H]; 108.9
- C-H: O=C(Nc1cnc[c]n1)c1ncn[nH]1 + [H]; 108.3
- C-H: O=C(Nc1cnccn1)c1n[c]n[nH]1 + [H]; 119.5
- N-H: O=C(Nc1cnccn1)C1=NC=N[N]1 + [H]; 114.4